## Reaction thermochemistry (computed, gas phase, 298.15 K, machine-learned potential, ±3 kJ/mol)

reaction: heat of reaction (kJ/mol) | Gibbs energy of reaction (kJ/mol)
CS(=O)CC(CC=O)B(O)O + OO (hydrogen peroxide) -> CS(=O)CC(CC(=O)O)B(O)O + O (water): -371.5 | -365.1
CCCOC(=S)CC(F)(F)F + ClCl (chlorine) -> FC(F)(F)CC(=S)OCCCCl + Cl (hydrogen chloride): -119.0 | -114.4